Conformers, computed (gas phase, atoms numbered as in the SMILES, hydrogens last, ±0.004 eV)

CC(=O)N[C@@H](C=O)CBr

conformer: shape | energy above the lowest (eV)
1: C1-C2-N4-C5 -177°; C2-N4-C5-C6 165°; N4-C5-C6-O7 -4°; N4-C5-C8-Br9 -64° | 0.000
2: C1-C2-N4-C5 -173°; C2-N4-C5-C6 160°; N4-C5-C6-O7 0°; N4-C5-C8-Br9 173° | 0.023
3: C1-C2-N4-C5 -170°; C2-N4-C5-C6 -55°; N4-C5-C6-O7 157°; N4-C5-C8-Br9 62° | 0.052
4: C1-C2-N4-C5 175°; C2-N4-C5-C6 112°; N4-C5-C6-O7 152°; N4-C5-C8-Br9 -56° | 0.073
5: C1-C2-N4-C5 -176°; C2-N4-C5-C6 80°; N4-C5-C6-O7 159°; N4-C5-C8-Br9 -56° | 0.073

O=C(OCCO)[C@@H](O)F

1: O1-C2-O3-C4 -5°; C2-O3-C4-C5 -84°; O3-C4-C5-O6 -62°; C4-C5-O6-H14 64°; O1-C2-C7-O8 -17°; hydrogen bond O8-H···O1 2.15 Å | 0.000
2: O1-C2-O3-C4 -6°; C2-O3-C4-C5 71°; O3-C4-C5-O6 -94°; C4-C5-O6-H14 48°; O1-C2-C7-O8 -22°; hydrogen bond O6-H···O1 1.96 Å; hydrogen bond O8-H···O1 2.18 Å | 0.020
3: O1-C2-O3-C4 -2°; C2-O3-C4-C5 179°; O3-C4-C5-O6 -71°; C4-C5-O6-H14 169°; O1-C2-C7-O8 -18°; hydrogen bond O8-H···O1 2.14 Å | 0.057
4: O1-C2-O3-C4 -1°; C2-O3-C4-C5 81°; O3-C4-C5-O6 60°; C4-C5-O6-H14 67°; O1-C2-C7-O8 -19°; hydrogen bond O8-H···O1 2.15 Å | 0.079
5: O1-C2-O3-C4 -2°; C2-O3-C4-C5 -178°; O3-C4-C5-O6 64°; C4-C5-O6-H14 65°; O1-C2-C7-O8 -22°; hydrogen bond O8-H···O1 2.16 Å | 0.090